Reaction thermochemistry, calculated (isolated molecules, 298.15 K, machine-learned potential, ±0.03 eV)

reaction	type	reaction enthalpy (eV)	Gibbs energy of reaction (eV)	log10 K
COP(=O)(OC)OC(C)C + water (O) = methanol (CO) + COP(=O)(O)OC(C)C	hydrolysis of the phosphate	0.131	0.094	-1.6
COP(=O)(OC)OC(C)C + methane (C) = ethane (CC) + CCOP(=O)(OC)OC	exchange of groups with methane	0.306	0.243	-4.1
COP(=O)(OC)OC(C)CN(C)C + water (O) = CC(O)CN(C)C + COP(=O)(O)OC	hydrolysis of the phosphate	0.065	-0.051	0.9
COP(=O)(OC)OC(C)CN(C)C + methane (C) = ethane (CC) + COP(=O)(OC)OCCN(C)C	exchange of groups with methane	0.280	0.233	-3.9
COP(=O)(OC)OC(C)C[N+](=O)[O-] + water (O) = methanol (CO) + COP(=O)(O)OC(C)C[N+](=O)[O-]	hydrolysis of the phosphate	0.093	0.078	-1.3
COP(=O)(OC)OC(C)C[N+](=O)[O-] + chlorine (ClCl) = COP(=O)(OC)OC(CCl)C[N+](=O)[O-] + hydrogen chloride (Cl)	chlorination of a saturated carbon	-1.146	-1.103	18.6